## Reaction enthalpies from bond strengths, calculated (gas phase, 298.15 K, bond dissociation enthalpies in kcal/mol, machine-learned potential, ±0.5 kcal/mol)

CSC1CNCCO1 + C → CC1CNCCO1 + CS: ΔH 1.1 kcal/mol
  broken: C-S in CSC1CNCCO1 72.4, C-H in C 104.7
  formed: C-C in CC1CNCCO1 89.9, S-H in CS 86.1

CSN1CCOC(C(=O)O)C1 + CCl → CSC + O=C(O)C1CN(Cl)CCO1: ΔH 14.9 kcal/mol
  broken: S-N in CSN1CCOC(C(=O)O)C1 62.5, C-Cl in CCl 83.6
  formed: S-C in CSC 72.8, N-Cl in O=C(O)C1CN(Cl)CCO1 58.4